# Bonds broken and formed (computed, gas phase, 298.15 K, bond dissociation enthalpies in kcal/mol, machine-learned potential, ±0.6 kcal/mol)

C=Cc1ccc(OC)o1 + methane (C) → COc1ccc(C)o1 + ethylene (C=C)
Broken: C-C in C=Cc1ccc(OC)o1 127.5, C-H in methane (C) 104.7
Formed: C-C in COc1ccc(C)o1 113.6, C-H in ethylene (C=C) 110.5
ΔH = 232.2 - 224.1 = 8.1 kcal/mol

NC(=O)COC(=O)C(O)C1CC1 + methane (C) → CC(O)C1CC1 + NC(=O)COC=O
Broken: C-C in NC(=O)COC(=O)C(O)C1CC1 89.6, C-H in methane (C) 104.7
Formed: C-C in CC(O)C1CC1 86.6, C-H in NC(=O)COC=O 99.5
ΔH = 194.3 - 186.1 = 8.2 kcal/mol

Nc1ccc(C=O)cn1 + hydrogen ([H][H]) → formaldehyde (C=O) + 2-aminopyridine (Nc1ccccn1)
Broken: C-C in Nc1ccc(C=O)cn1 101.4, H-H in hydrogen ([H][H]) 104.1
Formed: C-H in formaldehyde (C=O) 88.1, C-H in 2-aminopyridine (Nc1ccccn1) 114.5
ΔH = 205.5 - 202.6 = 2.9 kcal/mol

C=C(C=Cc1ccc(F)cc1)C(N)=O + hydrogen ([H][H]) → C=CC(N)=O + C=Cc1ccc(F)cc1
Broken: C-C in C=C(C=Cc1ccc(F)cc1)C(N)=O 113.8, H-H in hydrogen ([H][H]) 104.1
Formed: C-H in C=CC(N)=O 109.9, C-H in C=Cc1ccc(F)cc1 110.9
ΔH = 217.9 - 220.8 = -2.9 kcal/mol

C#CC(O)C=Cc1ccccc1 + chloromethane (CCl) → methane (C) + C#CC(O)C=Cc1ccccc1Cl
Broken: H-C in C#CC(O)C=Cc1ccccc1 112.1, C-Cl in chloromethane (CCl) 83.6
Formed: H-C in methane (C) 104.7, C-Cl in C#CC(O)C=Cc1ccccc1Cl 95.8
ΔH = 195.7 - 200.5 = -4.8 kcal/mol